Enthalpies of homolysis, calculated (gas phase, 298.15 K, from a machine-learned potential, ±0.02 eV)

CSCC(=O)P(C)C:

bond	radicals formed	enthalpy of homolysis (eV)
C-H	[CH2]P(C)C(=O)CSC + [H] (hydrogen atom)	4.175
C-H	[CH2]SCC(=O)P(C)C + [H] (hydrogen atom)	4.109
C-H	CS[CH]C(=O)P(C)C + [H] (hydrogen atom)	3.629
C-P	C[P]C(=O)CSC + [CH3] (methyl radical)	3.137
C-S	[CH3] (methyl radical) + CP(C)C(=O)C[S]	3.120
C-C	[CH2]SC + CP(C)[C]=O	3.016
C-S	C[S] + [CH2]C(=O)P(C)C	2.923
C-P	CSC[C]=O + C[P]C	2.810

CSCC(N)=O:

bond	radicals formed	enthalpy of homolysis (eV)
N-H	CSCC([NH])=O + [H] (hydrogen atom)	4.912
C-N	CSC[C]=O + [NH2] (amino radical)	4.339
C-H	[CH2]SCC(N)=O + [H] (hydrogen atom)	4.113
C-H	CS[CH]C(N)=O + [H] (hydrogen atom)	3.858
C-C	[CH2]SC + N[C]=O	3.499
C-S	[CH3] (methyl radical) + NC(=O)C[S]	3.233
C-S	C[S] + [CH2]C(N)=O	3.071

C[Si](C)(C)CC(=O)F:

bond	radicals formed	enthalpy of homolysis (eV)
C-F	C[Si](C)(C)C[C]=O + [F] (fluorine atom)	5.269
C-H	[CH2][Si](C)(C)CC(=O)F + [H] (hydrogen atom)	4.399
C-C	[CH2][Si](C)(C)C + O=[C]F	4.249
C-H	C[Si](C)(C)[CH]C(=O)F + [H] (hydrogen atom)	4.199
C-Si	[CH3] (methyl radical) + C[Si](C)CC(=O)F	4.042
C-Si	C[Si](C)C + [CH2]C(=O)F	3.932

N#CC(=O)CC=O:

bond	radicals formed	enthalpy of homolysis (eV)
C-C	[C]#N + O=[C]CC=O	4.502
C-H	N#CC(=O)C[C]=O + [H] (hydrogen atom)	3.894
C-H	N#CC(=O)[CH]C=O + [H] (hydrogen atom)	3.883
C-C	N#C[C]=O + [CH2]C=O	3.322
C-C	[CH2]C(=O)C#N + [CH]=O (formyl radical)	3.169

N#CC(=O)CCC(=O)O:

bond	radicals formed	enthalpy of homolysis (eV)
O-H	N#CC(=O)CCC([O])=O + [H] (hydrogen atom)	4.836
C-O	N#CC(=O)CC[C]=O + [OH] (hydroxyl radical)	4.800
C-C	[C]#N + O=[C]CCC(=O)O	4.608
C-H	N#CC(=O)C[CH]C(=O)O + [H] (hydrogen atom)	4.182
C-C	[CH2]CC(=O)C#N + O=[C]O	4.050
C-H	N#CC(=O)[CH]CC(=O)O + [H] (hydrogen atom)	4.003
C-C	N#C[C]=O + [CH2]CC(=O)O	3.830
C-C	[CH2]C(=O)C#N + [CH2]C(=O)O	3.492

N#CCC(=O)C(F)(F)F:

bond	radicals formed	enthalpy of homolysis (eV)
C-F	N#CCC(=O)[C](F)F + [F] (fluorine atom)	5.028
C-C	[C]#N + [CH2]C(=O)C(F)(F)F	4.696
C-H	N#C[CH]C(=O)C(F)(F)F + [H] (hydrogen atom)	3.887
C-C	N#CC[C]=O + F[C](F)F	3.617
C-C	[CH2]C#N + O=[C]C(F)(F)F	3.281

N#CCC(=O)CB(O)O:

bond	radicals formed	enthalpy of homolysis (eV)
B-O	N#CCC(=O)C[B]O + [OH] (hydroxyl radical)	6.530
O-H	N#CCC(=O)CB([O])O + [H] (hydrogen atom)	5.075
C-C	[C]#N + [CH2]C(=O)CB(O)O	4.822
C-B	[CH2]C(=O)CC#N + O[B]O	4.381
C-H	N#CCC(=O)[CH]B(O)O + [H] (hydrogen atom)	3.964
C-H	N#C[CH]C(=O)CB(O)O + [H] (hydrogen atom)	3.850
C-C	N#CC[C]=O + [CH2]B(O)O	3.723
C-C	[CH2]C#N + O=[C]CB(O)O	3.253

N#CCC(=O)CC#N:

bond	radicals formed	enthalpy of homolysis (eV)
C-C	[C]#N + [CH2]C(=O)CC#N	4.764
C-H	N#C[CH]C(=O)CC#N + [H] (hydrogen atom)	3.914
C-C	[CH2]C#N + N#CC[C]=O	3.265